**Proton affinities (computed, isolated molecules, 298.15 K, ±0.5 kcal/mol)**

O=C(COO)CC1CC1

ion formed: atom, proton affinity (kcal/mol)
- OOCC(=[OH+])CC1CC1: O, 200.4

C#CC(=O)C=CC=C

- C#CC(=[OH+])C=CC=C: O, 205.8

CC(=O)CC(N)C(=O)O

- CC(=O)CC([NH3+])C(=O)O: N, 221.4
- CC(=O)CC(N)C(O)=[OH+]: O, 211.3
- CC(=[OH+])CC(N)C(=O)O: O, 207.8

CC(=O)NCP(C)C

- CC(=O)NC[PH+](C)C: P, 232.7
- CC(=[OH+])NCP(C)C: O, 219.0

CCc1ccnnn1

- CCc1ccn[nH+]n1: N, 215.3
- CCc1ccnn[nH+]1: N, 213.6
- CCc1cc[nH+]nn1: N, 212.3

C=C(C)C(=C=O)CSC

- C=C(C)C(=C=O)C[SH+]C: S, 203.3

SCC=Cc1ccco1

- [SH2+]CC=Cc1ccco1: S, 196.4

COC(C)=NCCl

- COC(C)=[NH+]CCl: N, 222.0
- C[OH+]C(C)=NCCl: O, 180.8